# Calculated vibrations (gas phase, harmonic)

## C(#C[C@@]12CCCCCC[C@@H]1CC2)CSc1nnco1, C15H20N2OS

Harmonic vibrations (cm^-1): 5, 21, 27, 60, 78, 93, 108, 125, 167, 207, 214, 232, 241, 263, 290, 305, 346, 351, 374, 392, 432, 465, 493, 516, 518, 561, 601, 643, 665, 702, 754, 756, 784, 806, 828, 841, 850, 881, 897, 902, 935, 956, 964, 966, 975, 983, 994, 1020, 1032, 1052, 1069, 1104, 1114, 1116, 1130, 1140, 1161, 1177, 1198, 1204, 1209, 1217, 1246, 1262, 1265, 1274, 1282, 1288, 1304, 1307, 1323, 1327, 1354, 1375, 1383, 1393, 1399, 1406, 1418, 1468, 1478, 1484, 1489, 1491, 1494, 1505, 1509, 1514, 1515, 1570, 2300, 3016, 3019, 3022, 3024, 3028, 3042, 3045, 3055, 3058, 3061, 3066, 3067, 3068, 3076, 3077, 3089, 3116, 3130, 3132, 3301
Zero-point energy: 206.5 kcal/mol
Entropy at 298.15 K (vibrations below 60 cm^-1 counted as 60): 576.2 J/(mol K)
Rotational constants (GHz): 0.736, 0.131, 0.122

## COC(=O)/C(=C\OC(F)(F)F)C1CC1, C8H9F3O3

Harmonic vibrations (cm^-1): 23, 25, 61, 62, 87, 124, 143, 164, 188, 224, 261, 329, 362, 381, 435, 448, 475, 534, 613, 626, 666, 711, 779, 810, 839, 858, 879, 888, 922, 946, 1012, 1056, 1082, 1087, 1132, 1160, 1185, 1197, 1202, 1213, 1222, 1241, 1268, 1308, 1338, 1406, 1438, 1473, 1482, 1496, 1508, 1518, 1717, 1770, 3066, 3148, 3148, 3153, 3175, 3182, 3216, 3235, 3248
Zero-point energy: 105.7 kcal/mol
Entropy at 298.15 K (vibrations below 60 cm^-1 counted as 60): 500.7 J/(mol K)
Rotational constants (GHz): 0.857, 0.464, 0.327

## CC(C)[C@@H]1S[C@@H](NS(=O)(=O)c2cnno2)[C@H]2CCCN[C@@H]21, C12H20N4O3S2

Harmonic vibrations (cm^-1): 9, 26, 41, 59, 79, 91, 108, 128, 154, 158, 195, 196, 224, 244, 265, 288, 301, 327, 334, 338, 367, 375, 386, 408, 422, 465, 482, 502, 515, 527, 555, 587, 641, 671, 680, 688, 707, 723, 785, 805, 810, 844, 867, 887, 904, 919, 932, 951, 971, 977, 989, 996, 1010, 1021, 1089, 1093, 1093, 1099, 1120, 1133, 1138, 1162, 1175, 1182, 1186, 1212, 1216, 1221, 1228, 1268, 1284, 1305, 1317, 1335, 1341, 1347, 1352, 1370, 1378, 1378, 1379, 1396, 1405, 1419, 1421, 1427, 1433, 1469, 1484, 1490, 1497, 1499, 1501, 1511, 1514, 1527, 1569, 2882, 2942, 3021, 3028, 3036, 3041, 3042, 3049, 3079, 3090, 3091, 3100, 3102, 3105, 3113, 3118, 3135, 3311, 3511, 3562
Zero-point energy: 210.5 kcal/mol
Entropy at 298.15 K (vibrations below 60 cm^-1 counted as 60): 609.9 J/(mol K)
Rotational constants (GHz): 0.423, 0.190, 0.145

## CC(C)[C@@H]1S[C@@H](NS(=O)(=O)c2cnno2)[C@H]2CCCN[C@H]21, C12H20N4O3S2

Harmonic vibrations (cm^-1): 26, 36, 55, 63, 82, 87, 106, 129, 155, 166, 183, 206, 233, 241, 250, 257, 288, 304, 337, 356, 363, 373, 387, 412, 436, 447, 495, 512, 546, 564, 592, 613, 636, 678, 680, 696, 744, 769, 784, 807, 838, 840, 872, 892, 915, 929, 935, 960, 972, 972, 982, 994, 1018, 1032, 1074, 1079, 1097, 1104, 1109, 1137, 1148, 1155, 1165, 1186, 1197, 1202, 1218, 1221, 1242, 1261, 1286, 1295, 1304, 1324, 1341, 1345, 1347, 1352, 1362, 1378, 1385, 1396, 1404, 1409, 1416, 1426, 1426, 1468, 1477, 1492, 1500, 1506, 1510, 1512, 1518, 1526, 1571, 2970, 2998, 3014, 3024, 3028, 3032, 3043, 3060, 3070, 3072, 3097, 3100, 3106, 3108, 3112, 3115, 3122, 3312, 3394, 3523
Zero-point energy: 210.7 kcal/mol
Entropy at 298.15 K (vibrations below 60 cm^-1 counted as 60): 607.3 J/(mol K)
Rotational constants (GHz): 0.362, 0.258, 0.184

## CC(C)[C@@H]1S[C@H](NS(=O)(=O)c2cnno2)[C@@H]2CCCN[C@H]21, C12H20N4O3S2

Harmonic vibrations (cm^-1): 17, 34, 40, 67, 74, 82, 102, 131, 158, 166, 175, 209, 236, 252, 258, 286, 315, 323, 339, 350, 356, 377, 400, 413, 426, 464, 480, 485, 519, 538, 565, 576, 601, 644, 675, 681, 703, 766, 775, 806, 835, 844, 859, 890, 904, 922, 933, 962, 972, 973, 987, 993, 1014, 1021, 1064, 1082, 1094, 1108, 1118, 1133, 1141, 1160, 1181, 1187, 1198, 1215, 1223, 1224, 1232, 1256, 1279, 1298, 1312, 1325, 1337, 1345, 1359, 1367, 1369, 1378, 1392, 1402, 1406, 1418, 1420, 1426, 1430, 1473, 1482, 1489, 1497, 1498, 1505, 1510, 1517, 1525, 1572, 2908, 2939, 3022, 3027, 3033, 3036, 3042, 3044, 3057, 3087, 3092, 3097, 3099, 3104, 3114, 3123, 3127, 3309, 3547, 3552
Zero-point energy: 210.5 kcal/mol
Entropy at 298.15 K (vibrations below 60 cm^-1 counted as 60): 608.9 J/(mol K)
Rotational constants (GHz): 0.412, 0.214, 0.163

## CC(C)[C@@H]1c2nccc(N)c2[C@@H]1O[C@@H]1CN[C@@H]2CCS[C@H]2C1, C17H25N3OS

Harmonic vibrations (cm^-1): 22, 27, 38, 60, 80, 88, 103, 121, 132, 154, 205, 223, 224, 247, 250, 253, 276, 296, 343, 352, 362, 374, 385, 417, 419, 456, 471, 485, 503, 512, 522, 541, 575, 609, 647, 692, 697, 719, 751, 772, 777, 825, 829, 843, 863, 870, 894, 895, 915, 920, 938, 965, 967, 980, 983, 995, 999, 1020, 1029, 1072, 1088, 1096, 1116, 1124, 1132, 1138, 1149, 1167, 1174, 1179, 1197, 1199, 1210, 1219, 1231, 1232, 1239, 1276, 1282, 1285, 1290, 1298, 1326, 1334, 1348, 1349, 1354, 1364, 1367, 1381, 1394, 1397, 1399, 1401, 1407, 1422, 1431, 1472, 1486, 1491, 1494, 1495, 1499, 1509, 1510, 1521, 1522, 1627, 1643, 1672, 2987, 2997, 3002, 3025, 3026, 3029, 3029, 3036, 3039, 3043, 3048, 3074, 3093, 3094, 3100, 3107, 3117, 3124, 3125, 3131, 3169, 3186, 3491, 3580, 3690
Zero-point energy: 254.8 kcal/mol
Entropy at 298.15 K (vibrations below 60 cm^-1 counted as 60): 620.2 J/(mol K)
Rotational constants (GHz): 0.453, 0.161, 0.136